Conformers, calculated (isolated molecules, atoms numbered as in the SMILES, hydrogens last, machine-learned potential, ±0.1 kcal/mol):

**OCC[C@@H]1C=CC2=CC=C[C@@H]21**

{"conformer": "1", "shape": "H12-O1-C2-C3 68°; O1-C2-C3-C4 -76°; C2-C3-C4-C5 55°", "delta_e_kcal_per_mol": 0.00}
{"conformer": "2", "shape": "H12-O1-C2-C3 -178°; O1-C2-C3-C4 -59°; C2-C3-C4-C5 -61°", "delta_e_kcal_per_mol": 0.02}
{"conformer": "3", "shape": "H12-O1-C2-C3 -64°; O1-C2-C3-C4 -58°; C2-C3-C4-C5 -64°", "delta_e_kcal_per_mol": 0.25}
{"conformer": "4", "shape": "H12-O1-C2-C3 -179°; O1-C2-C3-C4 63°; C2-C3-C4-C5 -169°", "delta_e_kcal_per_mol": 0.29}
{"conformer": "5", "shape": "H12-O1-C2-C3 56°; O1-C2-C3-C4 64°; C2-C3-C4-C5 -69°", "delta_e_kcal_per_mol": 0.66}

**CCOc1nonc1C(=O)N[C@@H]1COC[C@@H]2SC[C@@H]21**

{"conformer": "1", "shape": "C1-C2-O3-C4 180°; C2-O3-C4-N5 0°; N7-C8-C9-O10 -174°; C8-C9-N11-C12 -176°; C9-N11-C12-C13 -153°; N11 on C12 equatorial; S17 on C16 axial; C18 on C19 axial", "delta_e_kcal_per_mol": 0.00}
{"conformer": "2", "shape": "C1-C2-O3-C4 79°; C2-O3-C4-N5 1°; N7-C8-C9-O10 -172°; C8-C9-N11-C12 177°; C9-N11-C12-C13 -88°", "delta_e_kcal_per_mol": 0.52}
{"conformer": "3", "shape": "C1-C2-O3-C4 79°; C2-O3-C4-N5 2°; N7-C8-C9-O10 -173°; C8-C9-N11-C12 -175°; C9-N11-C12-C13 -155°; N11 on C12 equatorial; S17 on C16 axial; C18 on C19 axial", "delta_e_kcal_per_mol": 0.63}
{"conformer": "4", "shape": "C1-C2-O3-C4 -180°; C2-O3-C4-N5 -1°; N7-C8-C9-O10 3°; C8-C9-N11-C12 -179°; C9-N11-C12-C13 -81°; N11 on C12 equatorial; S17 on C16 axial; C18 on C19 axial", "delta_e_kcal_per_mol": 0.75}
{"conformer": "5", "shape": "C1-C2-O3-C4 -78°; C2-O3-C4-N5 -2°; N7-C8-C9-O10 1°; C8-C9-N11-C12 179°; C9-N11-C12-C13 -81°; N11 on C12 equatorial; S17 on C16 axial; C18 on C19 axial", "delta_e_kcal_per_mol": 1.44}

**CCOc1nonc1C(=O)N[C@@H]1COC[C@@H]2SC[C@H]21**

{"conformer": "1", "shape": "C1-C2-O3-C4 -79°; C2-O3-C4-N5 -1°; N7-C8-C9-O10 -176°; C8-C9-N11-C12 -176°; C9-N11-C12-C13 -163°; N11 on C12 equatorial; S17 on C16 equatorial; C18 on C19 equatorial", "delta_e_kcal_per_mol": 0.00}
{"conformer": "2", "shape": "C1-C2-O3-C4 79°; C2-O3-C4-N5 2°; N7-C8-C9-O10 -172°; C8-C9-N11-C12 -175°; C9-N11-C12-C13 -164°; N11 on C12 equatorial; S17 on C16 equatorial; C18 on C19 equatorial", "delta_e_kcal_per_mol": 0.00}
{"conformer": "3", "shape": "C1-C2-O3-C4 -79°; C2-O3-C4-N5 -2°; N7-C8-C9-O10 176°; C8-C9-N11-C12 178°; C9-N11-C12-C13 -84°; N11 on C12 equatorial; S17 on C16 equatorial; C18 on C19 equatorial", "delta_e_kcal_per_mol": 0.07}
{"conformer": "4", "shape": "C1-C2-O3-C4 179°; C2-O3-C4-N5 0°; N7-C8-C9-O10 173°; C8-C9-N11-C12 175°; C9-N11-C12-C13 67°; N11 on C12 equatorial; S17 on C16 equatorial; C18 on C19 equatorial", "delta_e_kcal_per_mol": 0.46}
{"conformer": "5", "shape": "C1-C2-O3-C4 179°; C2-O3-C4-N5 -1°; N7-C8-C9-O10 175°; C8-C9-N11-C12 177°; C9-N11-C12-C13 -78°", "delta_e_kcal_per_mol": 2.16}

**CCOc1nonc1C(=O)N[C@@H]1COC[C@H]2SC[C@@H]12**

{"conformer": "1", "shape": "C1-C2-O3-C4 178°; C2-O3-C4-N5 1°; N7-C8-C9-O10 -3°; C8-C9-N11-C12 176°; C9-N11-C12-C13 -82°; N11 on C12 axial; S17 on C16 axial; C18 on C19 axial", "delta_e_kcal_per_mol": 0.00}
{"conformer": "2", "shape": "C1-C2-O3-C4 -79°; C2-O3-C4-N5 -3°; N7-C8-C9-O10 176°; C8-C9-N11-C12 173°; C9-N11-C12-C13 -81°; N11 on C12 axial; S17 on C16 axial; C18 on C19 axial", "delta_e_kcal_per_mol": 0.04}
{"conformer": "3", "shape": "C1-C2-O3-C4 -79°; C2-O3-C4-N5 0°; N7-C8-C9-O10 177°; C8-C9-N11-C12 180°; C9-N11-C12-C13 -132°", "delta_e_kcal_per_mol": 2.49}
{"conformer": "4", "shape": "C1-C2-O3-C4 -78°; C2-O3-C4-N5 -1°; N7-C8-C9-O10 -173°; C8-C9-N11-C12 -177°; C9-N11-C12-C13 -159°", "delta_e_kcal_per_mol": 2.84}
{"conformer": "5", "shape": "C1-C2-O3-C4 -79°; C2-O3-C4-N5 -1°; N7-C8-C9-O10 -176°; C8-C9-N11-C12 -176°; C9-N11-C12-C13 -72°", "delta_e_kcal_per_mol": 2.88}

**CCOc1nonc1C(=O)N[C@@H]1COC[C@H]2SC[C@H]12**

{"conformer": "1", "shape": "C1-C2-O3-C4 79°; C2-O3-C4-N5 3°; N7-C8-C9-O10 -175°; C8-C9-N11-C12 -177°; C9-N11-C12-C13 -160°; N11 on C12 axial; S17 on C16 equatorial; C18 on C19 equatorial", "delta_e_kcal_per_mol": 0.00}
{"conformer": "2", "shape": "C1-C2-O3-C4 79°; C2-O3-C4-N5 0°; N7-C8-C9-O10 -177°; C8-C9-N11-C12 -180°; C9-N11-C12-C13 -159°; N11 on C12 axial; S17 on C16 equatorial; C18 on C19 equatorial", "delta_e_kcal_per_mol": 0.01}
{"conformer": "3", "shape": "C1-C2-O3-C4 -79°; C2-O3-C4-N5 -3°; N7-C8-C9-O10 -179°; C8-C9-N11-C12 180°; C9-N11-C12-C13 -159°; N11 on C12 axial; S17 on C16 equatorial; C18 on C19 equatorial", "delta_e_kcal_per_mol": 0.02}
{"conformer": "4", "shape": "C1-C2-O3-C4 -78°; C2-O3-C4-N5 -2°; N7-C8-C9-O10 4°; C8-C9-N11-C12 -179°; C9-N11-C12-C13 -159°; N11 on C12 axial; S17 on C16 equatorial; C18 on C19 equatorial", "delta_e_kcal_per_mol": 0.41}
{"conformer": "5", "shape": "C1-C2-O3-C4 79°; C2-O3-C4-N5 3°; N7-C8-C9-O10 4°; C8-C9-N11-C12 -179°; C9-N11-C12-C13 -159°; N11 on C12 axial; S17 on C16 equatorial; C18 on C19 equatorial", "delta_e_kcal_per_mol": 0.47}

**CN(C)CC(C)(C)C=O**

{"conformer": "1", "shape": "C1-N2-C4-C5 -169°; N2-C4-C5-C6 46°; C4-C5-C8-O9 137°", "delta_e_kcal_per_mol": 0.00}
{"conformer": "2", "shape": "C1-N2-C4-C5 -68°; N2-C4-C5-C6 -42°; C4-C5-C8-O9 39°", "delta_e_kcal_per_mol": 0.70}
{"conformer": "3", "shape": "C1-N2-C4-C5 -119°; N2-C4-C5-C6 64°; C4-C5-C8-O9 -117°", "delta_e_kcal_per_mol": 1.47}
{"conformer": "4", "shape": "C1-N2-C4-C5 -56°; N2-C4-C5-C6 -51°; C4-C5-C8-O9 -133°", "delta_e_kcal_per_mol": 2.76}
{"conformer": "5", "shape": "C1-N2-C4-C5 -57°; N2-C4-C5-C6 -173°; C4-C5-C8-O9 56°", "delta_e_kcal_per_mol": 3.41}